Computed proton affinities of C#CC(N)C(=O)OCNC(C)=O (gas phase, 298.15 K, machine-learned potential, ±0.02 eV):

| ion formed | atom | proton affinity (eV) |
| --- | --- | --- |
| C#CC([NH3+])C(=O)OCNC(C)=O | N | 9.699 |
| C#CC(N)C(=[OH+])OCNC(C)=O | O | 9.168 |
| C#CC(N)C(=O)OCNC(C)=[OH+] | O | 9.044 |